**Calculated bond dissociation enthalpy by substituent (gas phase, 298.15 K, machine-learned potential, ±0.6 kcal/mol)**

substituent	molecule	product	bond dissociation enthalpy (kcal/mol)
acetamido	CC(=O)NCCCCCC(C)C	CC(=O)NCCC[CH]CC(C)C + [H]	97.2
benzyl	CC(C)CCCCCCc1ccccc1	CC(C)C[CH]CCCCc1ccccc1 + [H]	97.4
methoxy	COCCCCCC(C)C	COCCC[CH]CC(C)C + [H]	97.8
acetoxy	CC(=O)OCCCCCC(C)C	CC(=O)OCCC[CH]CC(C)C + [H]	97.8
phenyl	CC(C)CCCCCc1ccccc1	CC(C)C[CH]CCCc1ccccc1 + [H]	97.9
mercapto	CC(C)CCCCCS	CC(C)C[CH]CCCS + [H]	97.9
hydroxymethyl	CC(C)CCCCCCO	CC(C)C[CH]CCCCO + [H]	98.1
chloro	CC(C)CCCCCCl	CC(C)C[CH]CCCCl + [H]	98.1
isopropyl	CC(C)CCCCCC(C)C	CC(C)C[CH]CCCC(C)C + [H]	98.2
methoxycarbonyl	COC(=O)CCCCCC(C)C	COC(=O)CCC[CH]CC(C)C + [H]	98.2
methylthio	CSCCCCCC(C)C	CSCCC[CH]CC(C)C + [H]	98.2
dimethylamino	CC(C)CCCCCN(C)C	CC(C)C[CH]CCCN(C)C + [H]	98.3
formyl	CC(C)CCCCCC=O	CC(C)C[CH]CCCC=O + [H]	98.3
bromo	CC(C)CCCCCBr	CC(C)C[CH]CCCBr + [H]	98.3
methylsulfonyl	CC(C)CCCCCS(C)(=O)=O	CC(C)C[CH]CCCS(C)(=O)=O + [H]	98.3
nitro	CC(C)CCCCC[N+](=O)[O-]	CC(C)C[CH]CCC[N+](=O)[O-] + [H]	98.3
trifluoromethyl	CC(C)CCCCCC(F)(F)F	CC(C)C[CH]CCCC(F)(F)F + [H]	98.4
methyl	CCCCCCC(C)C	CCCC[CH]CC(C)C + [H]	98.4
acetyl	CC(=O)CCCCCC(C)C	CC(=O)CCC[CH]CC(C)C + [H]	98.4
ethyl	CCCCCCCC(C)C	CCCCC[CH]CC(C)C + [H]	98.4
amino	CC(C)CCCCCN	CC(C)C[CH]CCCN + [H]	98.4
vinyl	C=CCCCCCC(C)C	C=CCCC[CH]CC(C)C + [H]	98.5
fluoro	CC(C)CCCCCF	CC(C)C[CH]CCCF + [H]	98.5
hydroxy	CC(C)CCCCCO	CC(C)C[CH]CCCO + [H]	98.5
aminomethyl	CC(C)CCCCCCN	CC(C)C[CH]CCCCN + [H]	98.5
tert-butyl	CC(C)CCCCCC(C)(C)C	CC(C)C[CH]CCCC(C)(C)C + [H]	98.5
carboxy	CC(C)CCCCCC(=O)O	CC(C)C[CH]CCCC(=O)O + [H]	98.6
carbamoyl	CC(C)CCCCCC(N)=O	CC(C)C[CH]CCCC(N)=O + [H]	98.6
ethynyl	C#CCCCCCC(C)C	C#CCCC[CH]CC(C)C + [H]	98.6
cyano	CC(C)CCCCCC#N	CC(C)C[CH]CCCC#N + [H]	98.7
cyclopropyl	CC(C)CCCCCC1CC1	CC(C)C[CH]CCCC1CC1 + [H]	98.7
H	CCCCCC(C)C	CCC[CH]CC(C)C + [H]	98.8

substituent	molecule	product	bond dissociation enthalpy (kcal/mol)
acetamido	CC(=O)NCNc1cccc(C(F)(F)F)c1	CC(=O)NCNc1[c]c(C(F)(F)F)ccc1 + [H]	112.9
hydroxy	OCNc1cccc(C(F)(F)F)c1	OCNc1[c]c(C(F)(F)F)ccc1 + [H]	113.2
methylsulfonyl	CS(=O)(=O)CNc1cccc(C(F)(F)F)c1	CS(=O)(=O)CNc1[c]c(C(F)(F)F)ccc1 + [H]	113.2
tert-butyl	CC(C)(C)CNc1cccc(C(F)(F)F)c1	CC(C)(C)CNc1[c]c(C(F)(F)F)ccc1 + [H]	113.4
amino	NCNc1cccc(C(F)(F)F)c1	NCNc1[c]c(C(F)(F)F)ccc1 + [H]	113.4
mercapto	FC(F)(F)c1cccc(NCS)c1	FC(F)(F)c1[c]c(NCS)ccc1 + [H]	113.4
trifluoromethyl	FC(F)(F)CNc1cccc(C(F)(F)F)c1	FC(F)(F)CNc1[c]c(C(F)(F)F)ccc1 + [H]	113.5
methylthio	CSCNc1cccc(C(F)(F)F)c1	CSCNc1[c]c(C(F)(F)F)ccc1 + [H]	113.6
isopropyl	CC(C)CNc1cccc(C(F)(F)F)c1	CC(C)CNc1[c]c(C(F)(F)F)ccc1 + [H]	113.7
aminomethyl	NCCNc1cccc(C(F)(F)F)c1	NCCNc1[c]c(C(F)(F)F)ccc1 + [H]	113.8
hydroxymethyl	OCCNc1cccc(C(F)(F)F)c1	OCCNc1[c]c(C(F)(F)F)ccc1 + [H]	113.8
phenyl	FC(F)(F)c1cccc(NCc2ccccc2)c1	FC(F)(F)c1[c]c(NCc2ccccc2)ccc1 + [H]	113.9
ethyl	CCCNc1cccc(C(F)(F)F)c1	CCCNc1[c]c(C(F)(F)F)ccc1 + [H]	113.9
cyano	N#CCNc1cccc(C(F)(F)F)c1	N#CCNc1[c]c(C(F)(F)F)ccc1 + [H]	114.0
cyclopropyl	FC(F)(F)c1cccc(NCC2CC2)c1	FC(F)(F)c1[c]c(NCC2CC2)ccc1 + [H]	114.0
ethynyl	C#CCNc1cccc(C(F)(F)F)c1	C#CCNc1[c]c(C(F)(F)F)ccc1 + [H]	114.0
acetyl	CC(=O)CNc1cccc(C(F)(F)F)c1	CC(=O)CNc1[c]c(C(F)(F)F)ccc1 + [H]	114.0
acetoxy	CC(=O)OCNc1cccc(C(F)(F)F)c1	CC(=O)OCNc1[c]c(C(F)(F)F)ccc1 + [H]	114.0
vinyl	C=CCNc1cccc(C(F)(F)F)c1	C=CCNc1[c]c(C(F)(F)F)ccc1 + [H]	114.0
dimethylamino	CN(C)CNc1cccc(C(F)(F)F)c1	CN(C)CNc1[c]c(C(F)(F)F)ccc1 + [H]	114.0
methyl	CCNc1cccc(C(F)(F)F)c1	CCNc1[c]c(C(F)(F)F)ccc1 + [H]	114.1
formyl	O=CCNc1cccc(C(F)(F)F)c1	O=CCNc1[c]c(C(F)(F)F)ccc1 + [H]	114.1
nitro	O=[N+]([O-])CNc1cccc(C(F)(F)F)c1	O=[N+]([O-])CNc1[c]c(C(F)(F)F)ccc1 + [H]	114.1
H	CNc1cccc(C(F)(F)F)c1	CNc1[c]c(C(F)(F)F)ccc1 + [H]	114.1
carboxy	O=C(O)CNc1cccc(C(F)(F)F)c1	O=C(O)CNc1[c]c(C(F)(F)F)ccc1 + [H]	114.2
methoxycarbonyl	COC(=O)CNc1cccc(C(F)(F)F)c1	COC(=O)CNc1[c]c(C(F)(F)F)ccc1 + [H]	114.2
chloro	FC(F)(F)c1cccc(NCCl)c1	FC(F)(F)c1[c]c(NCCl)ccc1 + [H]	114.3
bromo	FC(F)(F)c1cccc(NCBr)c1	FC(F)(F)c1[c]c(NCBr)ccc1 + [H]	114.4
fluoro	FCNc1cccc(C(F)(F)F)c1	FCNc1[c]c(C(F)(F)F)ccc1 + [H]	114.4
methoxy	COCNc1cccc(C(F)(F)F)c1	COCNc1[c]c(C(F)(F)F)ccc1 + [H]	114.5
carbamoyl	NC(=O)CNc1cccc(C(F)(F)F)c1	NC(=O)CNc1[c]c(C(F)(F)F)ccc1 + [H]	114.6

substituent	molecule	product	bond dissociation enthalpy (kcal/mol)
carbamoyl	CC(=O)NCNC(=O)NCC(N)=O	CC(=O)NCN[C]=O + [NH]CC(N)=O	95.7
H	CNC(=O)NCNC(C)=O	C[NH] + CC(=O)NCN[C]=O	95.9
ethynyl	C#CCNC(=O)NCNC(C)=O	C#CC[NH] + CC(=O)NCN[C]=O	95.9
fluoro	CC(=O)NCNC(=O)NCF	CC(=O)NCN[C]=O + [NH]CF	95.9
ethyl	CCCNC(=O)NCNC(C)=O	CCC[NH] + CC(=O)NCN[C]=O	96.0
carboxy	CC(=O)NCNC(=O)NCC(=O)O	CC(=O)NCN[C]=O + [NH]CC(=O)O	96.0
isopropyl	CC(=O)NCNC(=O)NCC(C)C	CC(=O)NCN[C]=O + CC(C)C[NH]	96.0
mercapto	CC(=O)NCNC(=O)NCS	CC(=O)NCN[C]=O + [NH]CS	96.1
methyl	CCNC(=O)NCNC(C)=O	CC[NH] + CC(=O)NCN[C]=O	96.1
cyano	CC(=O)NCNC(=O)NCC#N	CC(=O)NCN[C]=O + N#CC[NH]	96.2
vinyl	C=CCNC(=O)NCNC(C)=O	C=CC[NH] + CC(=O)NCN[C]=O	96.3
tert-butyl	CC(=O)NCNC(=O)NCC(C)(C)C	CC(=O)NCN[C]=O + CC(C)(C)C[NH]	96.3
cyclopropyl	CC(=O)NCNC(=O)NCC1CC1	CC(=O)NCN[C]=O + [NH]CC1CC1	96.3
chloro	CC(=O)NCNC(=O)NCCl	CC(=O)NCN[C]=O + [NH]CCl	96.4
methoxycarbonyl	COC(=O)CNC(=O)NCNC(C)=O	COC(=O)C[NH] + CC(=O)NCN[C]=O	96.4
nitro	CC(=O)NCNC(=O)NC[N+](=O)[O-]	CC(=O)NCN[C]=O + [NH]C[N+](=O)[O-]	96.5
hydroxymethyl	CC(=O)NCNC(=O)NCCO	CC(=O)NCN[C]=O + [NH]CCO	96.5
phenyl	CC(=O)NCNC(=O)NCc1ccccc1	CC(=O)NCN[C]=O + [NH]Cc1ccccc1	96.6
methylthio	CSCNC(=O)NCNC(C)=O	CSC[NH] + CC(=O)NCN[C]=O	96.7
aminomethyl	CC(=O)NCNC(=O)NCCN	CC(=O)NCN[C]=O + [NH]CCN	96.7
amino	CC(=O)NCNC(=O)NCN	CC(=O)NCN[C]=O + [NH]CN	96.8
bromo	CC(=O)NCNC(=O)NCBr	CC(=O)NCN[C]=O + [NH]CBr	96.8
formyl	CC(=O)NCNC(=O)NCC=O	CC(=O)NCN[C]=O + [NH]CC=O	97.0
acetyl	CC(=O)CNC(=O)NCNC(C)=O	CC(=O)C[NH] + CC(=O)NCN[C]=O	97.0
dimethylamino	CC(=O)NCNC(=O)NCN(C)C	CC(=O)NCN[C]=O + CN(C)C[NH]	97.0
trifluoromethyl	CC(=O)NCNC(=O)NCC(F)(F)F	CC(=O)NCN[C]=O + [NH]CC(F)(F)F	97.0
methoxy	COCNC(=O)NCNC(C)=O	COC[NH] + CC(=O)NCN[C]=O	97.4
benzyl	CC(=O)NCNC(=O)NCCc1ccccc1	CC(=O)NCN[C]=O + [NH]CCc1ccccc1	97.7
hydroxy	CC(=O)NCNC(=O)NCO	CC(=O)NCN[C]=O + [NH]CO	98.2
acetoxy	CC(=O)NCNC(=O)NCOC(C)=O	CC(=O)NCN[C]=O + CC(=O)OC[NH]	99.0
methylsulfonyl	CC(=O)NCNC(=O)NCS(C)(=O)=O	CC(=O)NCN[C]=O + CS(=O)(=O)C[NH]	99.2
acetamido	CC(=O)NCNC(=O)NCNC(C)=O	CC(=O)NC[NH] + CC(=O)NCN[C]=O	99.4